Conformers (computed, isolated molecules, atoms numbered as in the SMILES, hydrogens last, from a machine-learned potential, ±0.004 eV)

CO[C@@H]1C[C@H](N(C)C)C(=O)O1:

conformer: shape | relative energy (eV)
- 1: C1-O2-C3-C4 -176°; C4-C5-N6-C7 -72° | 0.000
- 2: C1-O2-C3-C4 -176°; C4-C5-N6-C7 53° | 0.030
- 3: C1-O2-C3-C4 -179°; C4-C5-N6-C7 -58° | 0.052
- 4: C1-O2-C3-C4 -176°; C4-C5-N6-C7 68° | 0.054
- 5: C1-O2-C3-C4 57°; C4-C5-N6-C7 -72° | 0.107

CC(=O)N[C@@H]1[C@@H]2N[C@@H](/C=N/O)S[C@H]2CC[C@@H]1S(N)(=O)=O:

- 1: C1-C2-N4-C5 -167°; C2-N4-C5-C6 -142°; N7-C8-C9-N10 1°; C9-N10-O11-H30 178°; C15-C16-S17-N18 -179°; N4 on C5 axial; N7 on C6 equatorial; S12 on C13 equatorial; S17 on C16 equatorial; hydrogen bond N18-H···O3 1.94 Å | 0.000
- 2: C1-C2-N4-C5 -179°; C2-N4-C5-C6 -141°; N7-C8-C9-N10 -7°; C9-N10-O11-H30 180°; C15-C16-S17-N18 180°; N4 on C5 axial; N7 on C6 equatorial; S12 on C13 equatorial; S17 on C16 equatorial; hydrogen bond N18-H···O3 1.93 Å | 0.000
- 3: C1-C2-N4-C5 -167°; C2-N4-C5-C6 -144°; N7-C8-C9-N10 122°; C9-N10-O11-H30 -179°; C15-C16-S17-N18 179°; N4 on C5 axial; N7 on C6 equatorial; S12 on C13 equatorial; S17 on C16 equatorial; hydrogen bond N18-H···O3 1.99 Å | 0.017
- 4: C1-C2-N4-C5 -178°; C2-N4-C5-C6 -141°; N7-C8-C9-N10 -123°; C9-N10-O11-H30 180°; C15-C16-S17-N18 180°; N4 on C5 axial; N7 on C6 equatorial; S12 on C13 equatorial; S17 on C16 equatorial; hydrogen bond N18-H···O3 1.93 Å | 0.021

CC(=O)N[C@@H]1[C@@H]2N[C@@H](/C=N\O)S[C@@H]2CC[C@H]1S(N)(=O)=O:

- 1: C1-C2-N4-C5 -174°; C2-N4-C5-C6 -139°; N7-C8-C9-N10 -168°; C9-N10-O11-H30 -179°; C15-C16-S17-N18 70°; N4 on C5 equatorial; N7 on C6 axial; S12 on C13 equatorial; S17 on C16 equatorial; hydrogen bond N18-H···O3 1.92 Å | 0.000
- 2: C1-C2-N4-C5 -167°; C2-N4-C5-C6 -74°; N7-C8-C9-N10 -157°; C9-N10-O11-H30 180°; C15-C16-S17-N18 -56°; N4 on C5 equatorial; N7 on C6 axial; S12 on C13 equatorial; S17 on C16 equatorial; hydrogen bond N4-H···O20 2.05 Å | 0.225
- 3: C1-C2-N4-C5 -166°; C2-N4-C5-C6 -136°; N7-C8-C9-N10 -66°; C9-N10-O11-H30 -176°; C15-C16-S17-N18 75°; hydrogen bond N7-H···O11 2.26 Å; hydrogen bond N18-H···O3 2.06 Å | 0.254
- 4: C1-C2-N4-C5 176°; C2-N4-C5-C6 81°; N7-C8-C9-N10 -167°; C9-N10-O11-H30 -180°; C15-C16-S17-N18 -160°; N4 on C5 equatorial; N7 on C6 axial; S12 on C13 equatorial; S17 on C16 equatorial; hydrogen bond N7-H···O3 2.24 Å | 0.304
- 5: C1-C2-N4-C5 -177°; C2-N4-C5-C6 -157°; N7-C8-C9-N10 -164°; C9-N10-O11-H30 -180°; C15-C16-S17-N18 -173°; N4 on C5 axial; N7 on C6 equatorial; S12 on C13 axial; S17 on C16 axial | 0.330

CC(=O)N[C@@H]1[C@@H]2N[C@H](/C=N\O)S[C@@H]2CC[C@@H]1S(N)(=O)=O:

- 1: C1-C2-N4-C5 -169°; C2-N4-C5-C6 -166°; N7-C8-C9-N10 167°; C9-N10-O11-H30 180°; C15-C16-S17-N18 58°; N4 on C5 equatorial; N7 on C6 axial; S12 on C13 equatorial; S17 on C16 axial; hydrogen bond N7-H···O19 2.02 Å | 0.000
- 2: C1-C2-N4-C5 -175°; C2-N4-C5-C6 -84°; N7-C8-C9-N10 157°; C9-N10-O11-H30 -179°; C15-C16-S17-N18 -56°; N4 on C5 equatorial; N7 on C6 axial; S12 on C13 equatorial; S17 on C16 axial; hydrogen bond N4-H···O20 1.92 Å; hydrogen bond N18-H···N7 2.01 Å | 0.075
- 3: C1-C2-N4-C5 -166°; C2-N4-C5-C6 -139°; N7-C8-C9-N10 157°; C9-N10-O11-H30 -179°; C15-C16-S17-N18 -177°; hydrogen bond N18-H···O3 2.07 Å | 0.142
- 4: C1-C2-N4-C5 -168°; C2-N4-C5-C6 -163°; N7-C8-C9-N10 165°; C9-N10-O11-H30 -180°; C15-C16-S17-N18 -66°; N4 on C5 equatorial; N7 on C6 axial; S12 on C13 equatorial; S17 on C16 axial | 0.180
- 5: C1-C2-N4-C5 -178°; C2-N4-C5-C6 -139°; N7-C8-C9-N10 101°; C9-N10-O11-H30 178°; C15-C16-S17-N18 -176°; hydrogen bond N18-H···O3 1.97 Å | 0.203

COc1ccc(-c2ccc(C=O)cc2)cc1:

- 1: C1-O2-C3-C4 179°; C5-C6-C7-C8 143°; C9-C10-C11-O12 0° | 0.000
- 2: C1-O2-C3-C4 179°; C5-C6-C7-C8 36°; C9-C10-C11-O12 -1° | 0.001

C[C@@H](N)CCCN:

- 1: C1-C2-N3-H12 -174°; C1-C2-C4-C5 176°; C2-C4-C5-C6 -176°; C4-C5-C6-N7 180°; C5-C6-N7-H20 177° | 0.000
- 2: C1-C2-N3-H12 -173°; C1-C2-C4-C5 178°; C2-C4-C5-C6 -174°; C4-C5-C6-N7 65°; C5-C6-N7-H20 70° | 0.005
- 3: C1-C2-N3-H12 -177°; C1-C2-C4-C5 64°; C2-C4-C5-C6 175°; C4-C5-C6-N7 179°; C5-C6-N7-H20 63° | 0.014
- 4: C1-C2-N3-H12 -59°; C1-C2-C4-C5 170°; C2-C4-C5-C6 178°; C4-C5-C6-N7 -66°; C5-C6-N7-H20 62° | 0.027
- 5: C1-C2-N3-H12 63°; C1-C2-C4-C5 175°; C2-C4-C5-C6 -177°; C4-C5-C6-N7 63°; C5-C6-N7-H20 -175° | 0.028